Calculated conformers (isolated molecules, atoms numbered as in the SMILES, hydrogens last, ±0.1 kcal/mol)

CC(=O)c1ccsc1[C@H](OC#N)c1nc[nH]n1:

conformer: shape | ΔE (kcal/mol)
- 1: C1-C2-C4-C5 -26°; S7-C8-C9-O10 84°; C8-C9-O10-C11 51°; C8-C9-C13-N14 -113° | 0.00
- 2: C1-C2-C4-C5 -1°; S7-C8-C9-O10 17°; C8-C9-O10-C11 -91°; C8-C9-C13-N14 -168° | 0.04
- 3: C1-C2-C4-C5 -3°; S7-C8-C9-O10 99°; C8-C9-O10-C11 -38°; C8-C9-C13-N14 59° | 0.22
- 4: C1-C2-C4-C5 3°; S7-C8-C9-O10 97°; C8-C9-O10-C11 174°; C8-C9-C13-N14 -98° | 0.79

CC(=O)c1ccsn1:

- 1: C1-C2-C4-C5 -179° | 0.00
- 2: C1-C2-C4-C5 0° | 5.08

CC(=O)c1cn(C(F)(F)F)cc1NN:

- 1: C1-C2-C4-C5 7°; C5-N6-C7-F8 89°; C11-C12-N13-N14 22°; C12-N13-N14-H21 94°; hydrogen bond N13-H···O3 2.14 Å | 0.00
- 2: C1-C2-C4-C5 -5°; C5-N6-C7-F8 -123°; C11-C12-N13-N14 -22°; C12-N13-N14-H21 -36°; hydrogen bond N13-H···O3 2.16 Å | 0.18
- 3: C1-C2-C4-C5 -2°; C5-N6-C7-F8 -153°; C11-C12-N13-N14 -122°; C12-N13-N14-H21 -80°; hydrogen bond N14-H···O3 2.10 Å | 3.62
- 4: C1-C2-C4-C5 -179°; C5-N6-C7-F8 -89°; C11-C12-N13-N14 -12°; C12-N13-N14-H21 154° | 4.70
- 5: C1-C2-C4-C5 -172°; C5-N6-C7-F8 30°; C11-C12-N13-N14 -112°; C12-N13-N14-H21 -161° | 6.24

CC(=O)c1cn(C(N)=O)nn1:

- 1: C1-C2-C4-C5 180°; C5-N6-C7-N8 -179°; N6-C7-N8-H16 -1° | 0.00
- 2: C1-C2-C4-C5 0°; C5-N6-C7-N8 179°; N6-C7-N8-H16 179° | 3.64